One bond to hydrogen stretched or pressed: calculated positions (Å) and forces (eV/Å, ±0.009); atoms in the order of the SMILES, hydrogens last

| molecule | bond | relaxed length (Å) | length (Å) | force on H, away from its neighbour (eV/Å) | energy above the relaxed shape (eV) |
| --- | --- | --- | --- | --- | --- |
| CO[C@@H](O)[C@H](O)Cc1ccc(C#N)cc1 | C1–H18 | 1.088 | 1.307 | -3.946 | 0.529 |

CO[C@@H](O)[C@H](O)Cc1ccc(C#N)cc1

C1: at (-3.110, -2.135, -0.597); force (-2.363, 2.254, 0.455)
O2: at (-2.169, -1.975, 0.452); force (-0.343, 0.018, -0.233)
C3: at (-1.551, -0.715, 0.444); force (0.028, 0.127, 0.001)
O4: at (-2.462, 0.324, 0.657); force (0.043, -0.008, 0.037)
C5: at (-0.511, -0.780, 1.554); force (-0.011, -0.017, 0.018)
O6: at (-1.186, -0.988, 2.786); force (-0.002, -0.013, -0.014)
C7: at (0.289, 0.505, 1.702); force (0.014, 0.010, -0.003)
C8: at (1.093, 0.821, 0.472); force (0.015, -0.034, 0.001)
C9: at (0.625, 1.737, -0.470); force (-0.026, 0.026, 0.000)
C10: at (1.349, 2.005, -1.624); force (0.000, -0.013, 0.001)
C11: at (2.559, 1.346, -1.848); force (-0.012, 0.028, -0.027)
C12: at (3.311, 1.615, -3.040); force (-0.015, -0.012, 0.030)
N13: at (3.917, 1.827, -4.004); force (0.010, 0.007, -0.016)
C14: at (3.039, 0.427, -0.914); force (0.029, -0.033, 0.006)
C15: at (2.306, 0.171, 0.235); force (-0.020, 0.028, 0.010)
H16: at (-3.512, -3.140, -0.510); force (-0.135, 0.126, 0.053)
H17: at (-2.621, -2.024, -1.568); force (-0.128, 0.173, 0.034)
H18: at (-4.077, -1.261, -0.500); force (2.895, -2.659, -0.346)
H19: at (-1.097, -0.525, -0.532); force (-0.005, -0.006, 0.002)
H20: at (-2.703, 0.284, 1.591); force (0.007, -0.003, -0.010)
H21: at (0.162, -1.615, 1.337); force (0.004, -0.009, 0.000)
H22: at (-1.687, -1.804, 2.689); force (0.006, 0.013, 0.009)
H23: at (-0.400, 1.319, 1.923); force (0.003, 0.000, 0.003)
H24: at (0.946, 0.382, 2.563); force (-0.008, -0.001, -0.008)
H25: at (-0.319, 2.238, -0.299); force (0.018, -0.010, -0.004)
H26: at (0.983, 2.716, -2.350); force (0.003, 0.000, -0.001)
H27: at (3.979, -0.075, -1.092); force (-0.010, 0.009, 0.000)
H28: at (2.683, -0.536, 0.961); force (0.001, -0.002, 0.001)